Deprotonation enthalpies (computed, isolated molecules, 298.15 K, machine-learned potential, ±2 kJ/mol)

CC(=O)OC(N)C(=O)NCS:

ion formed: atom; deprotonation enthalpy (kJ/mol)
- CC(=O)OC(N)C(=O)NC[S-]: S; 1433
- CC(=O)OC(N)C(=O)[N-]CS: N; 1436
- [CH2-]C(=O)OC(N)C(=O)NCS: C; 1497
- CC(=O)O[C-](N)C(=O)NCS: C; 1520

CC(=O)OCNC(=O)C(N)C#N:

- CC(=O)OCNC(=O)[C-](N)C#N: C; 1418
- CC(=O)OC[N-]C(=O)C(N)C#N: N; 1421
- [CH2-]C(=O)OCNC(=O)C(N)C#N: C; 1487
- CC(=O)OCNC(=O)C([NH-])C#N: N; 1504